# Deprotonation enthalpies (computed, gas phase, 298.15 K, ±2 kJ/mol)

## O=C(NBr)NCCl

ion formed	atom	deprotonation enthalpy (kJ/mol)
O=C([N-]Br)NCCl	N	1400.2

## COC(=O)C1COCNC1C#N

ion formed	atom	deprotonation enthalpy (kJ/mol)
COC(=O)[C-]1COCNC1C#N	C	1476.8
COC(=O)C1COC[N-]C1C#N	N	1523.0
COC(=O)C1COCN[C-]1C#N	C	1530.8

## N#CC1CC(B(O)O)N1

ion formed	atom	deprotonation enthalpy (kJ/mol)
N#CC1CC(B([O-])O)N1	O	1439.4
N#C[C-]1CC(B(O)O)N1	C	1555.5

## Cc1ccc(C2NC(=O)C2Br)cc1

ion formed	atom	deprotonation enthalpy (kJ/mol)
Cc1ccc(C2[N-]C(=O)C2Br)cc1	N	1436.0
Cc1ccc(C2NC(=O)[C-]2Br)cc1	C	1505.1

## CC(=O)C1CCCO1

ion formed	atom	deprotonation enthalpy (kJ/mol)
[CH2-]C(=O)C1CCCO1	C	1524.6
CC(=O)[C-]1CCCO1	C	1546.2

## C=Cc1cc(C(=O)OC)c(C(N)=O)o1

ion formed	atom	deprotonation enthalpy (kJ/mol)
C=Cc1cc(C(=O)OC)c(C([NH-])=O)o1	N	1485.2

## NS(=O)(=O)C1CCOC1

ion formed	atom	deprotonation enthalpy (kJ/mol)
[NH-]S(=O)(=O)C1CCOC1	N	1427.5
NS(=O)(=O)[C-]1CCOC1	C	1525.7